Computed reaction enthalpies from bond strengths (gas phase, 298.15 K, bond dissociation enthalpies in kJ/mol, from a machine-learned potential, ±2 kJ/mol):

CC(=O)OCC(C)C(C)C + O → CC(C)C(C)O + COC(C)=O: ΔH 46.7 kJ/mol
  broken: C-C in CC(=O)OCC(C)C(C)C 364.6, O-H in O 496.4
  formed: C-O in CC(C)C(C)O 398.6, C-H in COC(C)=O 415.7

CCc1cnccc1C=O + [H][H] → C + Cc1cnccc1C=O: ΔH -54.6 kJ/mol
  broken: C-C in CCc1cnccc1C=O 321.1, H-H in [H][H] 435.4
  formed: C-H in C 438.0, C-H in Cc1cnccc1C=O 373.1